# Electron affinities of radicals (calculated, isolated molecules, 298.15 K, ±0.03 eV)

{"radical": "C1=C(SCC2CNCc3ccccc32)[N]c2ccncc21", "anion": "c1ccc2c(c1)CNCC2CSc1cc2cnccc2[n-]1", "electron_affinity_ev": 2.915}
{"radical": "c1ccc2c(c1)CSC[N]2", "anion": "c1ccc2c(c1)CSC[N-]2", "electron_affinity_ev": 1.859}
{"radical": "c1ccc2c(c1)[N]CN2CNC1CCCCCO1", "anion": "c1ccc2c(c1)[N-]CN2CNC1CCCCCO1", "electron_affinity_ev": 1.281}
{"radical": "c1ccc2c(c1)NCN2C[N]C1CCCCCO1", "anion": "c1ccc2c(c1)NCN2C[N-]C1CCCCCO1", "electron_affinity_ev": 1.871}